**Computed reaction thermochemistry (isolated molecules, 298.15 K, ±0.05 eV)**

| reaction | heat of reaction (eV) | Gibbs energy of reaction (eV) |
| --- | --- | --- |
| CP(CS(=O)(=O)c1ccc2c[nH]nc2c1)C(C=NO)S(N)(=O)=O + chlorine (ClCl) -> CP(CS(=O)(=O)c1ccc2c[nH]nc2c1Cl)C(C=NO)S(N)(=O)=O + hydrogen chloride (Cl) | -0.969 | -0.917 |
| CP(CS(=O)(=O)c1ccc2c[nH]nc2c1)C(C=NO)S(N)(=O)=O + methane (C) -> C=NO + CC(P(C)CS(=O)(=O)c1ccc2c[nH]nc2c1)S(N)(=O)=O | 0.293 | 0.185 |